Reaction enthalpies from bond strengths, calculated (gas phase, 298.15 K, bond dissociation enthalpies in kJ/mol, machine-learned potential, ±2 kJ/mol):

C=CC=C(C=O)C1CC1 + OO → C=CC=C(O)C=O + OC1CC1: ΔH -240.1 kJ/mol
  broken: C-C in C=CC=C(C=O)C1CC1 469.4, O-O in OO 209.5
  formed: C-O in C=CC=C(O)C=O 489.4, C-O in OC1CC1 429.6

C=CC=C(C=O)CC(C)=O + CCl → C + C=CC=C(C=O)C(Cl)C(C)=O: ΔH 2.1 kJ/mol
  broken: H-C in C=CC=C(C=O)CC(C)=O 353.6, C-Cl in CCl 349.7
  formed: H-C in C 438.0, C-Cl in C=CC=C(C=O)C(Cl)C(C)=O 263.2

C=CC=C(C=O)COC + Br → C=CC=C(COC)C(=O)Br + [H][H]: ΔH 23.7 kJ/mol
  broken: C-H in C=CC=C(C=O)COC 377.4, Br-H in Br 364.7
  formed: C-Br in C=CC=C(COC)C(=O)Br 283.0, H-H in [H][H] 435.4